Calculated reaction thermochemistry (isolated molecules, 298.15 K, ±3 kJ/mol)

| reaction | type | reaction enthalpy (kJ/mol) | ΔG (kJ/mol) |
| --- | --- | --- | --- |
| N#CCC1C=CCOO1 + O = N#CCC1OOCCC1O | addition of water to the C=C bond | -45.8 | 1.5 |
| N#CCC1C=CCOO1 + Cl = N#CCC1CC(Cl)COO1 | addition of hydrogen chloride to the C=C bond | -65.0 | -19.6 |
| N#CCC1C=CCOO1 + O = NC(=O)CC1C=CCOO1 | addition of water to the C≡N bond | -78.1 | -30.1 |
| N#CCC1C=CCOO1 + O = N#CCC1CC(O)COO1 | addition of water to the C=C bond | -45.8 | 2.9 |
| N#CCC1C=CCOO1 + Br = N#CCC1OOCCC1Br | addition of hydrogen bromide to the C=C bond | -73.6 | -27.0 |
| N#CCC1C=CCOO1 + ClCl = N#CCC1(Cl)C=CCOO1 + Cl | chlorination of a saturated carbon | -126.0 | -123.1 |
| N#CCC1C=CCOO1 + [H][H] = N#CCC1CCCOO1 | hydrogenation of the C=C bond | -125.3 | -88.1 |
| N#CCC1C=CCOO1 + Cl = N#CCC1OOCCC1Cl | addition of hydrogen chloride to the C=C bond | -65.5 | -19.2 |
| c1nc2c(o1)SC2 + O[N+](=O)[O-] = O=[N+]([O-])c1nc2c(o1)SC2 + O | nitration of the aromatic ring with nitric acid | -79.5 | -73.9 |
| c1nc2c(o1)SC2 + OO = O=S1Cc2ncoc21 + O | oxidation of the sulfur atom with hydrogen peroxide | -228.0 | -220.9 |
| c1nc2c(o1)SC2 + ClCl = ClC1Sc2ocnc21 + Cl | chlorination of a saturated carbon | -108.3 | -105.4 |
| c1nc2c(o1)SC2 + ClCl = Clc1nc2c(o1)SC2 + Cl | chlorination of the aromatic ring | -104.6 | -102.8 |
| O=[N+]([O-])c1ccno1 + 3 [H][H] = Nc1ccno1 + 2 O | reduction of the nitro group with hydrogen | -508.9 | -494.9 |
| O=[N+]([O-])c1ccno1 + O[N+](=O)[O-] = O=[N+]([O-])c1cnoc1[N+](=O)[O-] + O | nitration of the aromatic ring with nitric acid | -61.0 | -56.4 |
| O=[N+]([O-])c1ccno1 + ClCl = O=[N+]([O-])c1oncc1Cl + Cl | chlorination of the aromatic ring | -89.9 | -87.8 |
| O=[N+]([O-])c1ccno1 + ClCl = O=[N+]([O-])c1cc(Cl)no1 + Cl | chlorination of the aromatic ring | -104.4 | -102.6 |
| O=[N+]([O-])c1ccno1 + O[N+](=O)[O-] = O=[N+]([O-])c1cc([N+](=O)[O-])on1 + O | nitration of the aromatic ring with nitric acid | -76.0 | -71.2 |
| Cc1nc(C#N)c[nH]1 + ClCl = N#Cc1c[nH]c(CCl)n1 + Cl | chlorination of a saturated carbon | -107.4 | -103.2 |
| Cc1nc(C#N)c[nH]1 + C = C#N + Cc1c[nH]c(C)n1 | exchange of groups with methane | 32.6 | 29.1 |
| Cc1nc(C#N)c[nH]1 + ClCl = Cc1nc(C#N)c(Cl)[nH]1 + Cl | chlorination of the aromatic ring | -104.0 | -102.2 |
| Cc1nc(C#N)c[nH]1 + O = Cc1nc(C(N)=O)c[nH]1 | addition of water to the C≡N bond | -95.1 | -48.7 |
| Cc1nc(C#N)c[nH]1 + O[N+](=O)[O-] = Cc1nc(C#N)c([N+](=O)[O-])[nH]1 + O | nitration of the aromatic ring with nitric acid | -98.5 | -93.1 |
| N#CCC(O)C(O)CF = N#CCC(=O)C(O)CF + [H][H] | loss of hydrogen from the alcohol | 79.2 | 40.7 |
| N#CCC(O)C(O)CF + ClCl = N#CCC(O)C(O)(Cl)CF + Cl | chlorination of a saturated carbon | -131.0 | -128.1 |
| N#CCC(O)C(O)CF = N#CCC(O)C(=O)CF + [H][H] | loss of hydrogen from the alcohol | 81.0 | 42.5 |
| N#CCC(O)C(O)CF = N#CC=CC(O)CF + O | loss of water | 49.0 | -0.5 |
| N#CCC(O)C(O)CF + C = CC(O)CF + N#CCCO | exchange of groups with methane | 25.1 | 13.5 |
| N#CCC(O)C(O)CF + C = CC(O)C(O)CC#N + CF | exchange of groups with methane | 19.2 | 13.0 |
| N#CCC(O)C(O)CF + O = NC(=O)CC(O)C(O)CF | addition of water to the C≡N bond | -86.9 | -39.6 |
| N#CCC(O)C(O)CF = N#CCC(O)C=CF + O | loss of water | 55.6 | 5.3 |
| NC1COC([N+](=O)[O-])C1 + ClCl = NC1COC([N+](=O)[O-])C1Cl + Cl | chlorination of a saturated carbon | -112.3 | -110.9 |
| NC1COC([N+](=O)[O-])C1 + ClCl = NC1CC([N+](=O)[O-])OC1Cl + Cl | chlorination of a saturated carbon | -136.3 | -133.8 |
| NC1COC([N+](=O)[O-])C1 + 3 [H][H] = NC1COC(N)C1 + 2 O | reduction of the nitro group with hydrogen | -450.5 | -436.4 |
| CCC1CCC1N(C)C + [H][H] = CCC(C)C(C)N(C)C | opening of the four-membered ring with hydrogen | -122.7 | -90.0 |
| CCC1CCC1N(C)C + ClCl = CCC1CCC1(Cl)N(C)C + Cl | chlorination of a saturated carbon | -155.5 | -152.2 |
| CCC1CCC1N(C)C + [H][H] = CCCCCCN(C)C | opening of the four-membered ring with hydrogen | -120.5 | -91.8 |
| CCC1CCC1N(C)C + ClCl = CCC1(Cl)CCC1N(C)C + Cl | chlorination of a saturated carbon | -139.9 | -134.6 |
| CCC1CCC1N(C)C + C = CC + CC1CCC1N(C)C | exchange of groups with methane | 11.9 | 8.4 |
| FC1CCCC(Cl)O1 + O = OC1CCCC(F)O1 + Cl | exchange of chlorine for hydroxyl | -5.3 | -3.4 |
| FC1CCCC(Cl)O1 = FC1CCC=CO1 + Cl | loss of hydrogen chloride | 53.0 | 6.9 |
| FC1CCCC(Cl)O1 + ClCl = FC1(Cl)CCCC(Cl)O1 + Cl | chlorination of a saturated carbon | -127.9 | -124.5 |
| FC1CCCC(Cl)O1 + ClCl = FC1CCC(Cl)C(Cl)O1 + Cl | chlorination of a saturated carbon | -121.2 | -118.3 |
| CCCNC(=O)CCN + O = CCCN + NCCC(=O)O | hydrolysis of the C(=O)-N bond | 30.4 | 22.8 |
| CCCNC(=O)CCN + ClCl = CCCNC(=O)CC(N)Cl + Cl | chlorination of a saturated carbon | -143.2 | -140.7 |
| CCCNC(=O)CCN + ClCl = CC(Cl)CNC(=O)CCN + Cl | chlorination of a saturated carbon | -134.3 | -132.6 |
| CCCNC(=O)CCN + C = CCCN + CCCNC=O | exchange of groups with methane | 46.4 | 33.3 |
| CCCNC(=O)CCN + C = CCCNC(=O)CC + CN | exchange of groups with methane | 29.2 | 16.3 |
| CCC1CN(O)CCO1 + C = CC + CC1CN(O)CCO1 | exchange of groups with methane | 10.9 | 7.7 |
| CCC1CN(O)CCO1 + ClCl = CCC1CN(O)C(Cl)CO1 + Cl | chlorination of a saturated carbon | -120.3 | -117.0 |
| CCC1CN(O)CCO1 + ClCl = CCC1OCCN(O)C1Cl + Cl | chlorination of a saturated carbon | -129.1 | -124.9 |
| NN1CCOCC1 + ClCl = NN1CCOC(Cl)C1 + Cl | chlorination of a saturated carbon | -134.6 | -132.3 |
| NN1CCOCC1 + ClCl = NN1CCOCC1Cl + Cl | chlorination of a saturated carbon | -144.7 | -142.1 |
| CC(Cl)P(C)C + ClCl = CP(C)C(C)(Cl)Cl + Cl | chlorination of a saturated carbon | -115.7 | -111.9 |
| CC(Cl)P(C)C + ClCl = CP(C)C(Cl)CCl + Cl | chlorination of a saturated carbon | -110.5 | -108.8 |
| CC(Cl)P(C)C = C=CP(C)C + Cl | loss of hydrogen chloride | 70.7 | 24.9 |
| CC(Cl)P(C)C + C = CC + CP(C)CCl | exchange of groups with methane | 19.6 | 15.5 |
| CC(Cl)P(C)C + O = CC(O)P(C)C + Cl | exchange of chlorine for hydroxyl | 29.5 | 30.7 |